Computed reaction energies (gas phase, 298.15 K, ±0.03 eV)

reaction: type | reaction enthalpy (eV)
- C=CC1OC1C(F)F + methane (C) = ethylene (C=C) + CC1OC1C(F)F: exchange of groups with methane | 0.158
- C=CC1OC1C(F)F + hydrogen bromide (Br) = FC(F)C1OC1CCBr: addition of hydrogen bromide to the C=C bond | -0.767
- CSCCCNC(C)=O + chlorine (ClCl) = CC(=O)NCCCSCCl + hydrogen chloride (Cl): chlorination of a saturated carbon | -1.146
- CSCCCNC(C)=O + hydrogen peroxide (OO) = CC(=O)NCCCS(C)=O + water (O): oxidation of the sulfur atom with hydrogen peroxide | -2.392
- CC(CN)OC(F)(F)F + methane (C) = ethylamine (CCN) + CCOC(F)(F)F: exchange of groups with methane | 0.288
- CC(CN)OC(F)(F)F + methane (C) = CC(C)OC(F)(F)F + methylamine (CN): exchange of groups with methane | 0.217